# Bond lengths and angles of NC[C@H]1C[C@H](Nc2ccc3cccc(N)c3c2)[C@H]2CC[C@H]12 (computed, isolated molecules, atoms numbered as in the SMILES, hydrogens last)

| bond | length (Å) |
| --- | --- |
| N1-C2 | 1.461 |
| C2-C3 | 1.514 |
| C3-C4 | 1.569 |
| C4-C5 | 1.570 |
| C5-N6 | 1.448 |
| N6-C7 | 1.391 |
| C7:C8 | 1.421 |
| C8:C9 | 1.365 |
| C9:C10 | 1.419 |
| C10:C11 | 1.414 |
| C11:C12 | 1.371 |
| C12:C13 | 1.408 |
| C13:C14 | 1.378 |
| C14-N15 | 1.402 |
| C14:C16 | 1.427 |
| C16:C17 | 1.418 |
| C5-C18 | 1.518 |
| C18-C19 | 1.551 |
| C19-C20 | 1.566 |
| C20-C21 | 1.546 |
| C21-C3 | 1.516 |
| C17:C7 | 1.378 |
| C21-C18 | 1.509 |
| C16:C10 | 1.417 |

| angle | value (degrees) |
| --- | --- |
| N1-C2-C3 | 109.9 |
| C2-C3-C4 | 112.7 |
| C2-C3-C21 | 116.0 |
| C4-C3-C21 | 99.7 |
| C3-C4-C5 | 109.1 |
| C4-C5-N6 | 110.1 |
| C4-C5-C18 | 99.8 |
| N6-C5-C18 | 116.0 |
| C5-N6-C7 | 119.9 |
| N6-C7-C8 | 118.2 |
| N6-C7-C17 | 122.8 |
| C8-C7-C17 | 119.0 |
| C7-C8-C9 | 120.7 |
| C8-C9-C10 | 121.5 |